## Reaction thermochemistry (computed, isolated molecules, 298.15 K, from a machine-learned potential, ±3 kJ/mol)

reaction	type	reaction enthalpy (kJ/mol)	ΔG (kJ/mol)
NCC1CCCC1S + ClCl → NCC1CCC(Cl)C1S + Cl	chlorination of a saturated carbon	-130.2	-125.4
NCC1CCCC1S + ClCl → NC(Cl)C1CCCC1S + Cl	chlorination of a saturated carbon	-153.0	-149.6
NCC1CCCC1S + C → CC1CCCC1S + CN	exchange of groups with methane	19.1	8.1
O=C(O)C1CCCC1F → FC1CCCC1 + O=C=O	loss of carbon dioxide	-24.3	-70.3
O=C(O)C1CCCC1F + C → CC1CCCC1F + O=CO	exchange of groups with methane	37.2	28.0
O=C(O)C1CCCC1F + ClCl → O=C(O)C1CC(Cl)CC1F + Cl	chlorination of a saturated carbon	-125.1	-122.6
O=C(O)C1CCCC1F + CN → CNC(=O)C1CCCC1F + O	condensation of the acid with methylamine	-30.4	-28.0
O=C(O)C1CCCC1F + ClCl → O=C(O)C1(Cl)CCCC1F + Cl	chlorination of a saturated carbon	-114.1	-111.1
O=C(O)C1CCCC1F + CO → COC(=O)C1CCCC1F + O	esterification with methanol	-21.2	-15.8
O=CC1CCCC1Br + ClCl → O=CC1CCCC1(Cl)Br + Cl	chlorination of a saturated carbon	-113.2	-110.0
O=CC1CCCC1Br → O=CC1C=CCC1 + Br	loss of hydrogen bromide	68.5	22.0
O=CC1CCCC1Br → O=CC1=CCCC1 + Br	loss of hydrogen bromide	48.2	3.1
O=CC1CCCC1Br + Cl → O=CC1CCCC1Cl + Br	exchange of bromine for chlorine	7.9	7.5
O=CC1CCCC1Br + OO → O=C(O)C1CCCC1Br + O	oxidation of the C(=O)-H group with hydrogen peroxide	-368.7	-362.4
O=CC1CCCC1Br + NO → ON=CC1CCCC1Br + O	oxime formation	-54.7	-48.7
O=CC1CCCC1Br + ClCl → O=CC1CC(Cl)CC1Br + Cl	chlorination of a saturated carbon	-124.2	-120.6
O=CC1CCCC1Br + C → C=O + CC1CCCC1Br	exchange of groups with methane	40.8	36.5
O=CC1CCCC1CO + ClCl → O=CC1CCC(Cl)C1CO + Cl	chlorination of a saturated carbon	-129.0	-125.2
O=CC1CCCC1CO + ClCl → O=CC1C(Cl)CCC1CO + Cl	chlorination of a saturated carbon	-129.0	-126.8
O=CC1CCCC1CO + CO → COC(O)C1CCCC1CO	addition of methanol to the carbonyl group	-53.3	1.1
O=CC1CCCC1CO + C → CC1CCCC1C=O + CO	exchange of groups with methane	30.2	20.1
O=CC1CCCC1CO + OO → O=C(O)C1CCCC1CO + O	oxidation of the C(=O)-H group with hydrogen peroxide	-370.1	-363.7
O=CC1CCCC1CO + [H][H] → OCC1CCCC1CO	hydrogenation of the C=O bond	-73.1	-36.5
O=CC1CCCC1CO + NO → OCC1CCCC1C=NO + O	oxime formation	-50.8	-45.2
O=CC1CCCC1CO + C → C=O + CC1CCCC1CO	exchange of groups with methane	53.4	45.2
O=CC1CCCC1Cl + CN → CN=CC1CCCC1Cl + O	imine formation with methylamine	-22.2	-16.2
O=CC1CCCC1Cl → O=CC1=CCCC1 + Cl	loss of hydrogen chloride	40.3	-4.4
O=CC1CCCC1Cl + ClCl → O=CC1C(Cl)CCC1Cl + Cl	chlorination of a saturated carbon	-120.1	-116.9
O=CC1CCCC1Cl + CO → COC(O)C1CCCC1Cl	addition of methanol to the carbonyl group	-52.8	1.0
O=CC1CCCC1Cl + C → C=O + CC1CCCC1Cl	exchange of groups with methane	40.9	36.8
O=CC1CCCC1Cl + [H][H] → OCC1CCCC1Cl	hydrogenation of the C=O bond	-75.7	-38.5
O=CC1CCCC1Cl + O → O=CC1CCCC1O + Cl	exchange of chlorine for hydroxyl	16.9	19.9
O=CC1CCCC1Cl + OO → O=C(O)C1CCCC1Cl + O	oxidation of the C(=O)-H group with hydrogen peroxide	-368.8	-362.7
O=NOC1CCCC1 + O → OC1CCCC1 + O=NO	hydrolysis of the nitrite	23.7	19.8
O=NOC1CCCC1 + ClCl → O=NOC1CCC(Cl)C1 + Cl	chlorination of a saturated carbon	-130.7	-126.0
O=NOC1CCCC1 + ClCl → O=NOC1(Cl)CCCC1 + Cl	chlorination of a saturated carbon	-132.1	-127.3